Conformers, calculated (gas phase, atoms numbered as in the SMILES, hydrogens last, machine-learned potential, ±0.4 kJ/mol)

CC(=O)N[C@@H]1N[C@H]2CCC[C@@H](NC(=O)c3ccccc3)C[C@H]2N1

conformer: shape | relative energy (kJ/mol)
- 1: C1-C2-N4-C5 174°; C2-N4-C5-N6 176°; C10-C11-N12-C13 -160°; C11-N12-C13-O14 -2°; N12-C13-C15-C16 22°; hydrogen bond N23-H···O3 2.27 Å | 0.0
- 2: C1-C2-N4-C5 -172°; C2-N4-C5-N6 -60°; C10-C11-N12-C13 -82°; C11-N12-C13-O14 -2°; N12-C13-C15-C16 -25°; hydrogen bond N6-H···O3 2.24 Å | 8.4
- 3: C1-C2-N4-C5 -176°; C2-N4-C5-N6 -174°; C10-C11-N12-C13 -159°; C11-N12-C13-O14 -3°; N12-C13-C15-C16 -160° | 16.2
- 4: C1-C2-N4-C5 -176°; C2-N4-C5-N6 -176°; C10-C11-N12-C13 -77°; C11-N12-C13-O14 -4°; N12-C13-C15-C16 -157° | 18.7
- 5: C1-C2-N4-C5 4°; C2-N4-C5-N6 -162°; C10-C11-N12-C13 -146°; C11-N12-C13-O14 13°; N12-C13-C15-C16 160°; hydrogen bond N12-H···N23 2.07 Å | 22.2

CC(=O)N[C@@H]1N[C@H]2CCC[C@H](NC(=O)c3ccccc3)C[C@@H]2N1

- 1: C1-C2-N4-C5 -176°; C2-N4-C5-N6 -60°; C10-C11-N12-C13 155°; C11-N12-C13-O14 -4°; N12-C13-C15-C16 -157°; hydrogen bond N6-H···O3 2.26 Å | 0.0
- 2: C1-C2-N4-C5 171°; C2-N4-C5-N6 -81°; C10-C11-N12-C13 80°; C11-N12-C13-O14 -1°; N12-C13-C15-C16 23° | 7.2
- 3: C1-C2-N4-C5 169°; C2-N4-C5-N6 -80°; C10-C11-N12-C13 79°; C11-N12-C13-O14 -2°; N12-C13-C15-C16 -157° | 8.2
- 4: C1-C2-N4-C5 -173°; C2-N4-C5-N6 66°; C10-C11-N12-C13 74°; C11-N12-C13-O14 4°; N12-C13-C15-C16 -21°; hydrogen bond N23-H···O3 2.20 Å | 13.9
- 5: C1-C2-N4-C5 178°; C2-N4-C5-N6 63°; C10-C11-N12-C13 79°; C11-N12-C13-O14 -1°; N12-C13-C15-C16 -156°; hydrogen bond N23-H···O3 2.30 Å | 14.3